Relaxed molecules: calculated positions (Å); atoms in the order of the SMILES, hydrogens last

atom x y z
O1 -2.745 -0.058 -1.294
C2 -1.680 -0.434 -1.708
O3 -1.104 0.063 -2.816
C4 -0.828 -1.511 -1.091
C5 -1.390 -1.971 0.221
N6 -0.739 -2.186 1.288
C7 0.652 -2.012 1.350
O8 1.431 -2.812 0.889
C9 1.074 -0.759 2.095
C10 0.899 0.429 1.182
C11 1.901 0.760 0.269
C12 1.719 1.804 -0.631
C13 0.530 2.525 -0.630
C14 -0.474 2.201 0.274
C15 -0.289 1.157 1.177
H16 -1.700 0.745 -3.152
H17 -0.810 -2.354 -1.788
H18 0.197 -1.155 -1.007
H19 -2.463 -2.139 0.248
H20 2.117 -0.883 2.378
H21 0.461 -0.648 2.987
H22 2.824 0.193 0.263
H23 2.504 2.052 -1.331
H24 0.388 3.337 -1.330
H25 -1.403 2.753 0.278
H26 -1.074 0.902 1.876

Bonds of each atom but hydrogen, with their lengths:
O1: C2 1.203
C2: O1 1.203, O3 1.344, C4 1.505
O3: C2 1.344, H16 0.966
C4: C2 1.505, C5 1.500, H17 1.094, H18 1.088
C5: C4 1.500, N6 1.268, H19 1.086
N6: C5 1.268, C7 1.403
C7: N6 1.403, O8 1.208, C9 1.518
O8: C7 1.208
C9: C7 1.518, C10 1.508, H20 1.088, H21 1.088
C10: C9 1.508, C11 1.395, C15 1.393
C11: C10 1.395, C12 1.390, H22 1.083
C12: C11 1.390, C13 1.391, H23 1.081
C13: C12 1.391, C14 1.389, H24 1.081
C14: C13 1.389, C15 1.393, H25 1.081
C15: C10 1.393, C14 1.393, H26 1.082

Double bonds: O1=C2, C5=N6, C7=O8
Aromatic bonds: C10:C11, C10:C15, C11:C12, C12:C13, C13:C14, C14:C15

SMILES: O=C(O)C/C=N\C(=O)Cc1ccccc1


atom x y z
C1 2.580 0.438 -1.461
C2 1.580 -0.407 -1.220
C3 0.744 -0.325 0.007
Br4 1.007 -1.971 1.066
S5 -0.969 -0.087 -0.476
C6 -1.706 0.053 1.096
C7 -2.980 0.391 1.289
Br8 -4.138 0.776 -0.137
H9 3.166 0.363 -2.364
H10 2.835 1.222 -0.762
H11 1.328 -1.194 -1.918
H12 1.070 0.475 0.665
H13 -1.084 -0.184 1.950
H14 -3.433 0.451 2.264

Bonds of each atom but hydrogen, with their lengths:
C1: C2 1.331, H9 1.079, H10 1.081
C2: C1 1.331, C3 1.487, H11 1.082
C3: C2 1.487, Br4 1.975, S5 1.796, H12 1.086
Br4: C3 1.975
S5: C3 1.796, C6 1.742
C6: S5 1.742, C7 1.332, H13 1.083
C7: C6 1.332, Br8 1.877, H14 1.077
Br8: C7 1.877

Double bonds: C1=C2, C6=C7

SMILES: C=C[C@H](Br)S/C=C\Br